Calculated positions (pm), relaxed positions (pm), forces (nN, ±0.014) and work on the way back, half of force times distance (zJ), distorted molecules. Atoms in the order of the SMILES, hydrogens last

**COCc1cccc(OOC)c1**

atom	x (pm)	y (pm)	z (pm)	x0 (pm)	y0 (pm)	z0 (pm)	Fx (nN)	Fy (nN)	Fz (nN)	work (zJ)
C1	251.2	-29.5	161.8	238.1	-24.6	165.3	-20.496	-0.181	5.278	143
O2	188.9	96.0	143.8	198.5	107.7	136.1	3.093	3.836	-1.355	43
C3	188.9	138.8	0.0	195.3	132.7	-2.8	6.802	-13.839	3.544	59
C4	86.8	48.3	-52.2	86.2	57.0	-74.3	-2.116	-0.937	-10.500	113
C5	121.7	-20.4	-200.4	112.9	-14.9	-190.0	2.851	7.187	14.349	82
C6	17.1	-66.5	-249.3	9.8	-82.6	-255.2	-11.895	-10.345	-7.200	148
C7	-123.4	-78.8	-176.5	-118.9	-80.0	-204.6	10.988	1.349	-5.647	103
C8	-151.4	-4.6	-72.4	-144.2	-8.1	-87.7	-1.690	-3.029	-2.944	22
O9	-278.1	-16.0	-33.4	-275.0	-12.8	-45.8	-1.576	2.089	1.614	-9
O10	-290.7	66.0	85.1	-292.1	62.5	75.8	-1.199	-0.587	0.037	2
C11	-293.6	-32.7	186.5	-291.1	-33.0	180.5	5.611	-0.862	-2.307	14
C12	-50.0	67.4	-25.8	-43.4	60.9	-22.4	6.865	3.795	7.461	23
H13	334.3	-50.9	128.5	337.1	-45.7	123.6	13.480	-2.105	-5.953	28
H14	161.0	-102.2	110.4	167.2	-97.6	125.5	4.594	1.438	2.111	33
H15	243.1	-45.1	271.4	242.2	-33.5	273.5	0.494	-0.228	-1.212	-3
H16	299.9	113.6	-47.3	292.2	108.4	-48.0	-4.512	1.515	1.716	13
H17	159.3	228.7	-12.3	179.1	240.0	-12.6	-2.218	10.384	-0.259	37
H18	222.6	-29.9	-214.1	213.7	-18.5	-229.2	3.372	-0.299	-1.857	-3
H19	33.2	-140.2	-350.0	30.4	-138.3	-345.6	-1.596	3.449	4.097	15
H20	-186.5	-120.6	-238.6	-200.0	-132.2	-253.3	-5.562	-3.838	-3.787	88
H21	-304.5	22.1	272.6	-307.4	25.5	270.7	-1.107	1.564	3.525	1
H22	-188.1	-82.0	191.5	-194.8	-83.9	186.0	-2.849	0.829	-0.108	9
H23	-367.7	-103.4	163.5	-371.4	-105.3	167.4	-1.620	-1.446	0.210	5
H24	-70.0	122.8	67.1	-64.2	116.7	67.5	0.288	0.263	-0.818	0

Sum of the work: 964 zJ. Energy above the relaxed shape: 1023 zJ

**N=C(CCl)CC(=O)O**

atom	x (pm)	y (pm)	z (pm)	x0 (pm)	y0 (pm)	z0 (pm)	Fx (nN)	Fy (nN)	Fz (nN)	work (zJ)
N1	-47.7	13.1	-146.2	-40.5	16.5	-147.5	0.507	1.434	2.468	3
C2	5.2	-35.3	-41.3	7.5	-34.0	-41.5	0.752	0.532	0.376	1
C3	58.1	-174.5	-22.5	55.1	-176.2	-25.7	-0.287	-1.035	-1.577	4
Cl4	42.8	-275.9	-174.1	50.9	-269.1	-176.2	0.511	0.916	1.277	4
C5	25.3	44.8	84.8	23.8	48.6	83.3	-4.076	1.204	0.401	5
C6	-55.9	182.0	99.1	-59.2	176.1	99.6	-0.401	-3.455	-2.805	10
O7	-70.4	232.6	204.6	-71.8	225.1	208.5	0.201	1.202	1.946	-1
O8	-109.8	229.3	-13.9	-111.4	230.1	-9.8	0.368	-0.109	0.034	0
H9	-43.4	-51.4	-219.8	-43.4	-50.7	-224.0	-0.275	-1.898	-2.313	4
H10	161.8	-177.2	15.0	157.4	-177.1	11.4	-0.826	0.000	-0.529	3
H11	-9.3	-221.5	47.7	-7.9	-227.4	46.7	0.154	-0.443	0.528	1
H12	8.1	-17.1	175.0	5.6	-12.0	171.9	-0.101	0.740	-0.745	3
H13	123.5	78.6	90.0	128.4	79.7	89.2	3.304	0.507	-0.015	8
H14	-97.8	164.7	-89.5	-94.4	170.2	-86.1	0.168	0.404	0.950	3

Sum of the work: 48 zJ. Energy above the relaxed shape: 49 zJ

**OB(O)CBCF**

atom	x (pm)	y (pm)	z (pm)	x0 (pm)	y0 (pm)	z0 (pm)	Fx (nN)	Fy (nN)	Fz (nN)	work (zJ)
O1	139.8	212.9	88.2	138.5	212.4	86.1	-1.376	0.092	-2.993	4
B2	49.8	113.3	79.9	46.9	112.1	79.4	-1.926	-2.159	0.489	4
O3	30.8	26.7	188.5	33.1	29.3	186.7	3.632	4.635	-0.823	11
C4	-39.2	94.3	-55.6	-38.5	95.4	-53.5	1.970	0.290	0.534	1
B5	-0.9	-40.6	-119.8	0.2	-38.5	-119.2	0.440	0.092	-0.637	0
C6	-47.1	-179.1	-63.1	-46.1	-175.9	-60.1	1.862	0.844	2.392	6
F7	-125.6	-164.5	55.8	-125.9	-164.1	55.8	0.259	-0.421	-0.832	0
H8	184.2	212.5	169.1	183.6	212.7	170.9	1.739	0.082	3.162	2
H9	-32.7	-37.4	172.1	-32.5	-39.5	172.1	-2.924	-2.978	-0.847	3
H10	-24.6	182.1	-119.1	-23.2	181.9	-117.2	-0.053	-0.384	0.094	0
H11	-140.4	87.4	-21.4	-142.4	90.7	-19.5	-1.174	0.114	0.503	2
H12	70.0	-49.4	-216.7	71.0	-45.7	-215.0	-0.154	0.097	0.262	0
H13	-103.9	-233.2	-134.9	-104.4	-232.5	-133.2	-0.893	-0.997	-0.795	-1
H14	43.2	-240.0	-34.0	39.7	-238.2	-33.2	-1.401	0.695	-0.509	3

Sum of the work: 36 zJ. Energy above the relaxed shape: 35 zJ

**C=C/C=C(/C=O)c1ccco1**

atom	x (pm)	y (pm)	z (pm)	x0 (pm)	y0 (pm)	z0 (pm)	Fx (nN)	Fy (nN)	Fz (nN)	work (zJ)
C1	-336.8	-55.7	-75.3	-336.8	-55.7	-75.3	-0.021	-0.006	-0.013	0
C2	-203.9	-41.6	-63.1	-203.9	-41.6	-63.1	-0.005	-0.011	0.022	0
C3	-146.2	23.0	52.8	-146.2	23.0	52.8	-0.030	0.000	-0.021	0
C4	-15.9	45.3	84.1	-15.9	45.3	84.1	0.095	0.012	0.013	0
C5	4.2	116.0	212.5	4.2	116.0	212.5	0.047	0.050	0.078	0
O6	110.5	147.1	261.3	110.5	147.1	261.3	-0.057	-0.012	-0.011	0
C7	101.1	8.2	7.2	101.1	8.2	7.2	0.945	0.022	-0.060	0
C8	234.7	26.5	29.2	234.7	26.5	29.2	2.818	-0.731	-1.535	0
C9	315.2	-32.6	-84.1	302.4	-32.0	-82.0	-19.910	0.299	2.172	130
C10	205.9	-81.4	-163.2	205.9	-81.4	-163.2	4.290	0.933	1.325	0
O11	82.7	-58.2	-111.1	82.7	-58.2	-111.1	1.370	-0.089	-0.267	0
H12	-380.5	-104.0	-161.5	-380.5	-104.0	-161.5	0.010	0.010	0.011	0
H13	-404.3	-19.3	1.1	-404.3	-19.3	1.1	0.015	0.003	-0.007	0
H14	-138.2	-78.7	-140.0	-138.2	-78.7	-140.0	0.003	-0.006	-0.007	0
H15	-218.5	59.1	125.5	-218.5	59.1	125.5	0.024	-0.009	-0.013	0
H16	-90.4	140.3	264.1	-90.4	140.3	264.1	0.001	-0.011	-0.009	0
H17	277.3	75.6	114.5	277.3	75.6	114.5	-0.199	0.080	0.154	0
H18	408.4	-36.7	-99.0	408.4	-36.7	-99.0	10.879	-0.479	-1.752	0
H19	207.8	-133.5	-257.1	207.8	-133.5	-257.1	-0.272	-0.054	-0.075	0

Sum of the work: 130 zJ. Energy above the relaxed shape: 123 zJ

**C=CCc1cc(-c2ccc(OC)cc2)[nH]n1**

atom	x (pm)	y (pm)	z (pm)	x0 (pm)	y0 (pm)	z0 (pm)	Fx (nN)	Fy (nN)	Fz (nN)	work (zJ)
C1	374.6	212.0	-354.6	373.8	212.3	-356.8	-2.416	0.735	-2.073	3
C2	296.4	103.6	-365.3	294.2	106.1	-367.9	-0.984	2.507	-1.560	6
C3	318.1	-23.7	-296.1	316.0	-23.3	-295.3	-1.724	-0.710	1.819	2
C4	200.2	-61.5	-205.0	200.9	-58.3	-206.3	1.396	1.307	-1.192	3
C5	132.9	21.4	-111.0	135.5	23.8	-112.0	3.785	4.388	-1.798	11
C6	37.8	-54.4	-57.1	39.1	-56.6	-54.5	-1.547	-2.040	1.341	3
C7	-58.1	-28.8	47.2	-59.8	-30.4	49.8	-2.211	0.729	2.494	5
C8	-114.2	101.7	68.2	-112.6	98.4	66.2	1.452	-2.781	-0.807	7
C9	-205.4	127.5	168.1	-205.4	125.1	165.0	1.756	-1.885	-1.669	5
C10	-247.0	23.8	248.5	-248.9	23.0	250.0	-0.496	-1.953	1.537	2
O11	-338.9	59.2	342.9	-340.4	59.1	343.5	0.066	0.235	-0.183	0
C12	-386.5	-40.4	429.2	-385.7	-42.2	431.2	1.428	-1.951	0.724	3
C13	-196.4	-107.5	234.6	-197.6	-105.5	235.2	0.517	1.686	-0.886	1
C14	-99.3	-131.3	134.6	-103.4	-130.8	135.7	-1.688	1.923	0.446	4
N15	52.4	-177.0	-112.9	51.5	-177.2	-114.9	-1.192	-1.907	-0.602	1
N16	147.4	-182.2	-208.9	148.3	-180.5	-208.7	0.018	0.016	0.696	0
H17	459.2	209.5	-293.6	461.1	210.1	-292.9	2.025	0.134	1.407	2
H18	353.0	306.1	-410.6	354.1	303.5	-411.3	0.310	-1.618	0.921	2
H19	208.1	112.2	-431.3	206.9	111.0	-432.2	0.755	-0.377	0.690	-1
H20	328.2	-102.3	-368.0	328.6	-105.2	-366.3	0.225	-0.994	-0.589	1
H21	408.2	-17.8	-237.1	407.8	-16.4	-236.6	0.614	-0.106	0.342	0
H22	159.9	127.7	-88.5	157.7	126.2	-87.6	-0.718	-2.097	-0.321	2
H23	-81.7	175.5	-1.6	-80.9	177.5	-0.3	-0.019	1.086	-0.262	1
H24	-243.6	223.4	178.5	-246.6	224.1	177.9	-1.194	2.344	0.601	2
H25	-434.9	-122.6	375.1	-434.3	-123.0	376.3	0.044	0.275	-0.071	0
H26	-304.3	-85.9	491.7	-303.5	-82.7	490.5	-1.019	0.837	-0.934	1
H27	-457.8	4.8	495.0	-457.7	5.3	497.0	-0.470	0.528	0.352	0
H28	-229.6	-186.3	301.0	-228.5	-185.7	300.3	0.198	0.068	-0.264	0
H29	-62.3	-230.1	126.4	-61.8	-230.4	127.9	0.785	-1.170	-0.251	0
H30	-9.3	-257.1	-104.7	-8.2	-257.0	-103.7	0.307	0.793	0.090	0

Sum of the work: 70 zJ. Energy above the relaxed shape: 70 zJ

**Clc1ccc(-c2cccs2)s1**

atom	x (pm)	y (pm)	z (pm)	x0 (pm)	y0 (pm)	z0 (pm)	Fx (nN)	Fy (nN)	Fz (nN)	work (zJ)
Cl1	-201.0	195.8	373.8	-216.5	199.6	377.0	-6.894	3.230	9.309	74
C2	-117.5	154.4	254.2	-114.3	155.0	247.5	9.867	-1.962	-13.046	59
C3	2.9	213.6	203.0	0.8	216.3	208.5	-1.543	0.526	3.836	13
C4	69.4	135.8	96.9	59.2	151.8	96.3	-1.106	10.354	11.089	85
C5	-9.0	48.5	62.3	-12.3	43.3	52.4	-7.469	-15.135	-11.278	108
C6	12.3	-42.1	-61.5	16.9	-45.6	-58.4	0.317	-1.404	0.696	4
C7	-58.8	-161.7	-106.5	-55.1	-153.9	-102.4	1.483	8.519	6.455	49
C8	5.7	-217.8	-208.2	4.2	-217.9	-214.4	0.177	-4.490	-5.148	16
C9	118.6	-158.7	-253.4	120.0	-157.4	-253.8	3.210	1.245	-0.947	3
S10	163.7	-23.1	-156.8	157.7	-22.5	-155.2	-3.568	-0.772	1.136	11
S11	-162.3	24.4	133.2	-153.4	19.1	149.6	0.734	1.576	3.331	26
H12	43.6	313.1	246.6	41.2	303.3	257.9	-1.048	-3.236	-1.009	11
H13	137.1	191.3	55.9	150.7	184.5	49.5	7.429	2.984	-4.724	55
H14	-146.5	-191.9	-54.1	-147.0	-186.4	-56.1	-0.713	-0.638	-0.081	-1
H15	-40.2	-304.4	-253.2	-37.1	-304.7	-263.3	0.587	-0.319	-0.642	4
H16	188.3	-178.9	-336.9	185.3	-184.4	-335.0	-1.466	-0.473	1.024	4

Sum of the work: 524 zJ. Energy above the relaxed shape: 522 zJ